Reaction enthalpies from bond strengths, calculated (isolated molecules, 298.15 K, bond dissociation enthalpies in kJ/mol, from a machine-learned potential, ±3 kJ/mol)

NCc1cccc(S(=O)(=O)NCC(F)(F)F)c1 + C -> CCNS(=O)(=O)c1cccc(CN)c1 + FC(F)F
Broken: C-C in NCc1cccc(S(=O)(=O)NCC(F)(F)F)c1 390.1, C-H in C 438.0
Formed: C-C in CCNS(=O)(=O)c1cccc(CN)c1 358.6, C-H in FC(F)F 446.1
ΔH = 828.1 - 804.7 = 23.4 kJ/mol